Deprotonation enthalpies (calculated, gas phase, 298.15 K, from a machine-learned potential, ±0.02 eV)

NCC(O)C(O)CCl

| ion formed | atom | deprotonation enthalpy (eV) |
| --- | --- | --- |
| NCC(O)C([O-])CCl | O | 15.364 |
| NCC([O-])C(O)CCl | O | 15.384 |

COC=CC(=O)CCO

| ion formed | atom | deprotonation enthalpy (eV) |
| --- | --- | --- |
| COC=CC(=O)[CH-]CO | C | 15.471 |
| COC=CC(=O)CC[O-] | O | 15.844 |